Computed conformers (isolated molecules, atoms numbered as in the SMILES, hydrogens last, ±0.1 kcal/mol):

**C=C[C@@H](CC)OC/C=C\c1ccc(N)cc1**

conformer: shape, relative energy (kcal/mol)
- 1: C1-C2-C3-C4 126°; C2-C3-C4-C5 -63°; C2-C3-O6-C7 73°; C3-O6-C7-C8 76°; O6-C7-C8-C9 -116°, 0.00
- 2: C1-C2-C3-C4 117°; C2-C3-C4-C5 -177°; C2-C3-O6-C7 64°; C3-O6-C7-C8 58°; O6-C7-C8-C9 84°, 0.54
- 3: C1-C2-C3-C4 119°; C2-C3-C4-C5 -65°; C2-C3-O6-C7 65°; C3-O6-C7-C8 58°; O6-C7-C8-C9 83°, 0.88
- 4: C1-C2-C3-C4 117°; C2-C3-C4-C5 -176°; C2-C3-O6-C7 71°; C3-O6-C7-C8 180°; O6-C7-C8-C9 -149°, 1.02
- 5: C1-C2-C3-C4 120°; C2-C3-C4-C5 -176°; C2-C3-O6-C7 70°; C3-O6-C7-C8 178°; O6-C7-C8-C9 149°, 1.06

**CC(=O)NC#C[C@@H]1[C@@H](SCn2ncnn2)CCC[C@H]1C(C)(C)C**

- 1: C1-C2-N4-C5 166°; C7-C8-S9-C10 57°; C8-S9-C10-N11 -85°; S9-C10-N11-N12 110°; C18-C19-C20-C21 -36°; C6 on C7 equatorial; S9 on C8 equatorial; C20 on C19 equatorial, 0.00
- 2: C1-C2-N4-C5 -179°; C7-C8-S9-C10 57°; C8-S9-C10-N11 -85°; S9-C10-N11-N12 114°; C18-C19-C20-C21 -36°; C6 on C7 equatorial; S9 on C8 equatorial; C20 on C19 equatorial, 0.10
- 3: C1-C2-N4-C5 -5°; C7-C8-S9-C10 64°; C8-S9-C10-N11 -86°; S9-C10-N11-N12 102°; C18-C19-C20-C21 -35°; C6 on C7 equatorial; S9 on C8 equatorial; C20 on C19 equatorial, 0.76
- 4: C1-C2-N4-C5 1°; C7-C8-S9-C10 -85°; C8-S9-C10-N11 -53°; S9-C10-N11-N12 126°; C18-C19-C20-C21 -54°; C6 on C7 equatorial; S9 on C8 equatorial; C20 on C19 equatorial; hydrogen bond N4-H···N12 2.27 Å, 1.68
- 5: C1-C2-N4-C5 1°; C7-C8-S9-C10 -85°; C8-S9-C10-N11 -56°; S9-C10-N11-N12 120°; C18-C19-C20-C21 66°; C6 on C7 equatorial; S9 on C8 equatorial; C20 on C19 equatorial; hydrogen bond N4-H···N12 2.29 Å, 1.70